**Bond lengths and angles (calculated, isolated molecules, atoms numbered as in the SMILES, hydrogens last)**

CN[C@H]1[C@H](NN)CC[C@H]1C

bond: length (Å)
C1-N2: 1.456
N2-C3: 1.455
C3-C4: 1.544
C4-N5: 1.457
N5-N6: 1.433
C4-C7: 1.541
C7-C8: 1.539
C8-C9: 1.530
C9-C10: 1.524
C9-C3: 1.542
C1-H11: 1.090
C1-H12: 1.096
C1-H13: 1.088
N2-H14: 1.013
C3-H15: 1.097
C4-H16: 1.094
N5-H17: 1.013
N6-H18: 1.011
N6-H19: 1.016
C7-H20: 1.089
C7-H21: 1.089
C8-H22: 1.091
C8-H23: 1.090
C9-H24: 1.091
C10-H25: 1.091
C10-H26: 1.090
C10-H27: 1.091

angle: value (degrees)
C1-N2-C3: 113.4
N2-C3-C4: 112.1
N2-C3-C9: 118.3
C4-C3-C9: 104.4
C3-C4-N5: 116.5
C3-C4-C7: 104.9
N5-C4-C7: 110.4
C4-N5-N6: 114.5
C4-C7-C8: 106.3
C7-C8-C9: 104.8
C8-C9-C10: 111.9
C8-C9-C3: 101.1
C10-C9-C3: 112.5

CN[C@H]1[C@H](C)COC[C@H]1C(F)(F)F

bond: length (Å)
C1-N2: 1.454
N2-C3: 1.450
C3-C4: 1.532
C4-C5: 1.522
C4-C6: 1.523
C6-O7: 1.415
O7-C8: 1.406
C8-C9: 1.527
C9-C10: 1.517
C10-F11: 1.336
C10-F12: 1.346
C10-F13: 1.340
C9-C3: 1.551
C1-H14: 1.090
C1-H15: 1.088
C1-H16: 1.095
N2-H17: 1.011
C3-H18: 1.098
C4-H19: 1.092
C5-H20: 1.090
C5-H21: 1.086
C5-H22: 1.092
C6-H23: 1.088
C6-H24: 1.100
C8-H25: 1.086
C8-H26: 1.098
C9-H27: 1.093

angle: value (degrees)
C1-N2-C3: 114.7
N2-C3-C4: 110.5
N2-C3-C9: 116.7
C4-C3-C9: 111.7
C3-C4-C5: 111.3
C3-C4-C6: 110.0
C5-C4-C6: 109.3
C4-C6-O7: 113.3
C6-O7-C8: 110.7
O7-C8-C9: 112.1
C8-C9-C10: 111.5
C8-C9-C3: 109.1
C10-C9-C3: 115.0
C9-C10-F11: 114.1

CN[C@H]1[C@@H](C(F)(F)F)COC[C@H]1C

bond: length (Å)
C1-N2: 1.458
N2-C3: 1.465
C3-C4: 1.534
C4-C5: 1.510
C5-F6: 1.339
C5-F7: 1.347
C5-F8: 1.338
C4-C9: 1.529
C9-O10: 1.408
O10-C11: 1.421
C11-C12: 1.520
C12-C13: 1.520
C12-C3: 1.538
C1-H14: 1.097
C1-H15: 1.088
C1-H16: 1.088
N2-H17: 1.008
C3-H18: 1.096
C4-H19: 1.092
C9-H20: 1.096
C9-H21: 1.088
C11-H22: 1.088
C11-H23: 1.096
C12-H24: 1.095
C13-H25: 1.090
C13-H26: 1.090
C13-H27: 1.089

angle: value (degrees)
C1-N2-C3: 113.3
N2-C3-C4: 112.8
N2-C3-C12: 111.1
C4-C3-C12: 106.8
C3-C4-C5: 114.2
C3-C4-C9: 110.9
C5-C4-C9: 111.6
C4-C5-F6: 111.0
C4-C5-F7: 113.1
C4-C5-F8: 112.1
F6-C5-F7: 106.3
F6-C5-F8: 107.2
F7-C5-F8: 106.8
C4-C9-O10: 109.8